Calculated electron affinities of radicals (isolated molecules, 298.15 K, ±0.5 kcal/mol)

radical: anion; electron affinity (kcal/mol)
- CS[C](N)C(=O)OCCN: CS[C-](N)C(=O)OCCN; 35.5
- CSC(N)C(=O)OCC[NH]: CSC(N)C(=O)OCC[NH-]; 29.5
- CS[C](N)C(=O)OCCO: CS[C-](N)C(=O)OCCO; 43.1
- CSC(N)C(=O)OCC[O]: CSC(N)C(=O)OCC[O-]; 51.6
- CS[C](N)C(=O)OCCl: CS[C-](N)C(=O)OCCl; 41.0
- CS[C](N)C(=O)OCNC(C)=O: CS[C-](N)C(=O)OCNC(C)=O; 38.6
- CSC(N)C(=O)OC[N]C(C)=O: CSC(N)C(=O)OC[N-]C(C)=O; 76.2
- [CH2]C(=O)NCOC(=O)C(N)SC: [CH2-]C(=O)NCOC(=O)C(N)SC; 45.4
- CS[C](N)C(=O)OCO: CS[C-](N)C(=O)OCO; 38.3
- CS[C](N)C(=O)OCS(C)(=O)=O: CS[C-](N)C(=O)OCS(C)(=O)=O; 46.6
- CSC(N)C(=O)O[CH]S(C)(=O)=O: CSC(N)C(=O)O[CH-]S(C)(=O)=O; 57.2
- [CH2]S(=O)(=O)COC(=O)C(N)SC: [CH2-]S(=O)(=O)COC(=O)C(N)SC; 60.8